## Tautomeric equilibria (calculated, gas phase, 298.15 K, from a machine-learned potential, ±0.018 eV)

tautomer A: tautomer B | ΔH (A to B) (eV) | ΔG (A to B) (eV)
C=CC1COC(=CO)C1: C=CC1COC(C=O)C1 | -0.170 | -0.183
OC(O)=CC=CC1CO1: O=C(O)CC=CC1CO1 | -0.862 | -0.893